Computed geometry and vibrations of CCO[C@H](c1nccs1)[C@H]1C[C@H](NC2CCNCC2)[C@@H]2CCC[C@@H]12, C19H31N3OS (isolated molecules, Å, at the energy minimum):

Frequencies (harmonic, cm-1): 14, 18, 30, 43, 49, 52, 74, 84, 102, 110, 126, 150, 157, 162, 197, 223, 235, 248, 258, 272, 318, 336, 349, 351, 392, 436, 453, 473, 483, 494, 503, 530, 587, 596, 612, 641, 654, 694, 718, 729, 755, 767, 782, 795, 806, 818, 824, 830, 840, 883, 892, 898, 903, 910, 918, 928, 931, 938, 960, 977, 982, 998, 1011, 1023, 1031, 1036, 1061, 1076, 1098, 1118, 1122, 1128, 1136, 1147, 1154, 1162, 1173, 1176, 1181, 1188, 1191, 1194, 1212, 1219, 1228, 1254, 1260, 1266, 1273, 1282, 1292, 1303, 1307, 1314, 1315, 1325, 1327, 1334, 1339, 1347, 1351, 1354, 1364, 1368, 1374, 1390, 1397, 1403, 1404, 1408, 1412, 1415, 1442, 1475, 1475, 1480, 1490, 1492, 1493, 1494, 1499, 1501, 1504, 1508, 1514, 1522, 1532, 1542, 2919, 2973, 2988, 2998, 3012, 3022, 3024, 3025, 3026, 3034, 3037, 3048, 3052, 3060, 3061, 3066, 3071, 3073, 3084, 3090, 3090, 3091, 3094, 3109, 3120, 3130, 3132, 3229, 3263, 3501, 3505
Zero-point energy: 13.292 eV
Entropy at 298.15 K (vibrations below 60 cm^-1 counted as 60): 675.6 J/(mol K)
Rotational constants (GHz): 0.411, 0.103, 0.101

55
CCO[C@H](c1nccs1)[C@H]1C[C@H](NC2CCNCC2)[C@@H]2CCC[C@@H]12 C19H31N3OS
C 4.003 -1.478 -2.671
C 3.410 -1.992 -1.384
O 2.012 -1.735 -1.415
C 1.317 -2.269 -0.305
C 0.786 -3.641 -0.636
N 0.097 -4.369 0.192
C -0.235 -5.570 -0.385
C 0.214 -5.754 -1.657
S 1.080 -4.370 -2.174
C 0.209 -1.323 0.148
C 0.808 0.015 0.685
C 0.042 1.179 -0.004
N -1.147 1.644 0.703
C -0.897 2.348 1.956
C -0.367 3.756 1.710
C -0.215 4.506 3.031
N -1.439 4.562 3.824
C -1.996 3.231 4.036
C -2.193 2.434 2.749
C -0.313 0.521 -1.331
C -1.386 0.985 -2.302
C -1.805 -0.336 -3.020
C -1.091 -1.500 -2.276
C -0.793 -0.865 -0.925
H 3.813 -0.412 -2.777
H 5.079 -1.644 -2.684
H 3.561 -1.994 -3.522
H 3.849 -1.487 -0.517
H 3.591 -3.066 -1.274
H 2.011 -2.384 0.537
H -0.815 -6.284 0.177
H 0.072 -6.606 -2.299
H -0.310 -1.860 0.943
H 1.862 0.073 0.404
H 0.759 0.078 1.772
H 0.696 2.040 -0.139
H -1.756 0.857 0.894
H -0.158 1.819 2.581
H -1.074 4.279 1.060
H 0.593 3.726 1.192
H 0.128 5.525 2.855
H 0.547 4.015 3.643
H -2.120 5.132 3.337
H -1.311 2.691 4.695
H -2.940 3.332 4.571
H -2.950 2.916 2.123
H -2.555 1.428 2.984
H 0.627 0.374 -1.873
H -1.034 1.740 -3.004
H -2.223 1.411 -1.750
H -2.887 -0.463 -2.974
H -1.533 -0.326 -4.074
H -0.159 -1.752 -2.780
H -1.704 -2.399 -2.225
H -1.762 -0.739 -0.424